Isomers, calculated (gas phase, 298.15 K, ±1.2 kJ/mol):

**C10H15F3N2S2**

| isomer | ΔH relative to the lowest isomer listed (kJ/mol) |
| --- | --- |
| NN[C@@H]1CCS[C@H]2S[C@@H]3C[C@H](C(F)(F)F)C[C@]213 | 127 |
| NN[C@@H]1CCS[C@@H]2S[C@@H]3C[C@@H](C(F)(F)F)C[C@]213 | 0 |
| NN[C@@H]1CCS[C@@H]2S[C@H]3C[C@H](C(F)(F)F)C[C@]231 | 124 |
| NN[C@@H]1CCS[C@H]2S[C@@H]3C[C@@H](C(F)(F)F)C[C@]213 | 123 |

**C16H12FN**

| isomer | ΔH relative to the lowest isomer listed (kJ/mol) |
| --- | --- |
| N#Cc1ccc([C@@H]2C[C@H]2c2ccc(F)cc2)cc1 | 0 |
| N#Cc1ccc([C@@H]2C[C@@H]2c2ccc(F)cc2)cc1 | 3 |

**C6H7F3O3S**

| isomer | ΔH relative to the lowest isomer listed (kJ/mol) |
| --- | --- |
| CS(=O)(=O)/C=C/C(=O)CC(F)(F)F | 0 |
| CS(=O)(=O)/C=C\C(=O)CC(F)(F)F | 7 |

**C12H19NO**

| isomer | ΔH relative to the lowest isomer listed (kJ/mol) |
| --- | --- |
| CC(C)(C)[C@@H]1CC[C@H](C#N)[C@H](C=O)C1 | 4 |
| CC(C)(C)[C@@H]1CC[C@@H](C#N)[C@@H](C=O)C1 | 7 |
| CC(C)(C)[C@@H]1CC[C@@H](C#N)[C@H](C=O)C1 | 4 |
| CC(C)(C)[C@@H]1CC[C@H](C#N)[C@@H](C=O)C1 | 0 |

**C12H18N8O2Si**

| isomer | ΔH relative to the lowest isomer listed (kJ/mol) |
| --- | --- |
| COc1cc(O[C@@H]([C@@H](N)c2ncn(C#N)n2)[Si](C)(C)C)nnn1 | 0 |
| COc1cc(O[C@@H]([C@H](N)c2ncn(C#N)n2)[Si](C)(C)C)nnn1 | 0 |

**C11H18N2O2**

| isomer | ΔH relative to the lowest isomer listed (kJ/mol) |
| --- | --- |
| CC(=O)N[C@@H]1CC[C@H]2CNC[C@]2(C=O)C1 | 9 |
| CC(=O)N[C@@H]1CC[C@@H]2CNC[C@]2(C=O)C1 | 1 |
| CC(=O)N[C@@H]1CC[C@@H]2CNC[C@@]2(C=O)C1 | 10 |
| CC(=O)N[C@@H]1CC[C@H]2CNC[C@@]2(C=O)C1 | 0 |

**C14H23ClFNO4**

| isomer | ΔH relative to the lowest isomer listed (kJ/mol) |
| --- | --- |
| C[C@@H](CO)CC[C@H]1CO[C@@]2(F)[C@@H](Cl)[C@@H]([N+](=O)[O-])C[C@]2(C)C1 | 45 |
| C[C@@H](CO)CC[C@@H]1CO[C@@]2(F)[C@H](Cl)[C@H]([N+](=O)[O-])C[C@]2(C)C1 | 29 |
| C[C@@H](CO)CC[C@@H]1CO[C@]2(F)[C@H](Cl)[C@@H]([N+](=O)[O-])C[C@]2(C)C1 | 10 |
| C[C@@H](CO)CC[C@@H]1CO[C@@]2(F)[C@@H](Cl)[C@H]([N+](=O)[O-])C[C@@]2(C)C1 | 0 |

**C13H15Cl2N5O2**

| isomer | ΔH relative to the lowest isomer listed (kJ/mol) |
| --- | --- |
| NC(=O)/C(=N/[C@@]1(C=O)CC[C@H]2C[C@@]2(Cl)[C@@H](Cl)C1)c1cnn[nH]1 | 5 |
| NC(=O)/C(=N/[C@@]1(C=O)CC[C@@H]2C[C@]2(Cl)[C@H](Cl)C1)c1cnn[nH]1 | 4 |
| NC(=O)/C(=N/[C@@]1(C=O)CC[C@@H]2C[C@@]2(Cl)[C@H](Cl)C1)c1cnn[nH]1 | 47 |
| NC(=O)/C(=N/[C@@]1(C=O)CC[C@@H]2C[C@]2(Cl)[C@@H](Cl)C1)c1cnn[nH]1 | 0 |